# Conformers of CN(C)CN(C)/C=C/CCl, computed (gas phase, atoms numbered as in the SMILES, hydrogens last, ±0.4 kJ/mol)

{"conformer": "1", "shape": "C1-N2-C4-N5 -170°; N2-C4-N5-C6 60°; C4-N5-C7-C8 160°; C7-C8-C9-Cl10 108°", "delta_e_kj_per_mol": 0.0}
{"conformer": "2", "shape": "C1-N2-C4-N5 -170°; N2-C4-N5-C6 60°; C4-N5-C7-C8 161°; C7-C8-C9-Cl10 -105°", "delta_e_kj_per_mol": 0.6}
{"conformer": "3", "shape": "C1-N2-C4-N5 64°; N2-C4-N5-C6 -84°; C4-N5-C7-C8 -169°; C7-C8-C9-Cl10 -107°", "delta_e_kj_per_mol": 4.0}
{"conformer": "4", "shape": "C1-N2-C4-N5 65°; N2-C4-N5-C6 -83°; C4-N5-C7-C8 -170°; C7-C8-C9-Cl10 106°", "delta_e_kj_per_mol": 4.6}